**Geometry (computed, isolated molecules, Å, at the energy minimum)**

20
C6H12O2
C -1.98 -0.45 -2.25
H -3.01 -0.77 -2.38
H 0.98 -1.98 1.35
H -1.92 -0.91 -0.15
H -1.80 0.40 -2.91
C -0.06 0.78 0.60
C -1.73 -0.07 -0.81
C 1.11 -0.94 1.65
O -0.38 0.35 -0.69
C 1.40 1.18 0.61
H -0.76 1.55 0.92
H -2.39 0.75 -0.51
H 1.68 1.72 -0.29
C 2.08 -0.18 0.75
H 2.15 -0.66 -0.23
H 1.41 -0.91 2.69
H -1.32 -1.26 -2.55
H 1.60 1.80 1.48
H 3.08 -0.13 1.18
O -0.16 -0.27 1.55

Structure: CCO[C@@H]1CCCO1

23
C7H14OS
C -1.84 0.43 -1.43
C 0.14 0.14 -0.15
H -3.57 -0.81 -1.16
H 3.22 0.57 2.42
H 1.84 -0.49 2.74
H -2.20 1.23 -0.77
C 1.16 -0.96 0.07
H 3.15 -1.31 0.78
C 2.47 -0.47 0.67
H 0.70 -1.70 0.74
H 1.33 -1.46 -0.88
H -3.67 0.30 -2.54
C -0.22 0.85 1.16
H 2.94 0.24 -0.02
H -2.65 -1.15 -2.63
O -1.00 -0.46 -0.72
H -0.64 0.12 1.85
C -3.00 -0.35 -1.98
H 0.55 0.89 -0.85
C 2.28 0.21 2.02
S 1.21 1.66 1.90
H -0.96 1.63 1.00
H -1.27 0.90 -2.23

Structure: CCO[C@@H]1CCCSC1

31
C10H16BNO3
C 2.34 0.88 1.64
C 1.27 -0.20 1.82
H 1.57 -1.36 0.05
H 0.78 3.46 -1.34
H -1.36 -0.87 2.21
H -3.53 -1.72 1.42
H -2.35 -3.03 1.45
O -1.23 -0.48 -3.82
C 0.51 0.41 -0.47
H 1.64 -1.03 2.42
C 0.79 -0.73 0.47
H -1.62 -1.26 -4.21
H -1.74 -0.14 0.64
C -0.09 1.72 -2.18
C -1.51 -1.08 1.15
O -0.96 -2.00 -2.06
H 0.43 0.24 2.35
H 1.12 2.67 1.69
N 0.58 2.48 -1.26
C 1.75 2.13 0.98
H 2.55 2.81 0.67
C 0.95 1.68 -0.20
H -0.47 2.16 -3.09
C -0.15 0.42 -1.74
H 3.15 0.49 1.02
H 2.77 1.14 2.61
B -0.80 -0.74 -2.55
H -2.80 -2.28 -0.09
H -0.69 -2.07 -1.13
O -0.31 -1.63 0.60
C -2.61 -2.09 0.97

Structure: CCO[C@@H]1CCCc2[nH]cc(B(O)O)c21